Reaction enthalpies from bond strengths, calculated (gas phase, 298.15 K, bond dissociation enthalpies in kcal/mol, from a machine-learned potential, ±0.5 kcal/mol)

CN(C)C=CC[N+](=O)[O-] + hydrogen peroxide (OO) → water (O) + CN(C)C=C(O)C[N+](=O)[O-]: ΔH -65.0 kcal/mol
  broken: H-C in CN(C)C=CC[N+](=O)[O-] 112.5, O-O in hydrogen peroxide (OO) 50.1
  formed: H-O in water (O) 118.6, C-O in CN(C)C=C(O)C[N+](=O)[O-] 109.0

O=C1OCC1CCO + hydrogen peroxide (OO) → O=C1OCC1CO + OCO: ΔH -55.3 kcal/mol
  broken: C-C in O=C1OCC1CCO 88.1, O-O in hydrogen peroxide (OO) 50.1
  formed: C-O in O=C1OCC1CO 94.8, C-O in OCO 98.7